**Acidities, computed (gas phase, 298.15 K, from a machine-learned potential, ±0.6 kcal/mol)**

O=C(C=CCCO)CO

ion formed: atom | deprotonation enthalpy (kcal/mol)
O=C(C=CCCO)[CH-]O: C | 343.9
O=C(C=CCC[O-])CO: O | 361.6
O=C(C=CCCO)C[O-]: O | 364.8

O=C(C=CCCc1ccccc1)CC1CC1

O=C(C=CCCc1ccccc1)[CH-]C1CC1: C | 356.8

O=C(C=CCCc1ccccc1)CCO

O=C(C=CCCc1ccccc1)[CH-]CO: C | 353.4
O=C(C=CCCc1ccccc1)CC[O-]: O | 366.5

O=C(C=CCCc1ccccc1)CCl

O=C(C=CCCc1ccccc1)[CH-]Cl: C | 350.3